**Geometry, computed (isolated molecules, Å, at the energy minimum)**

21
C11H8OS
C -2.3954 0.0564 1.1550
C 1.2443 -2.1811 -1.1361
C -1.6825 1.2784 1.1194
S -2.4727 2.6713 1.8481
O 2.0917 2.4974 -0.3520
H -0.5631 -3.1266 -0.5083
C -1.8432 -1.0700 0.6109
H -1.4995 3.5486 1.5844
C 0.0046 -2.2061 -0.5519
C 1.4459 0.1936 -0.6435
C -0.5627 -1.0363 0.0078
H 0.1126 2.2734 0.5126
H 2.9393 -0.9433 -1.6361
C 0.1530 0.1910 -0.0283
H -3.3741 0.0212 1.6139
C 1.9586 -0.9707 -1.1773
H 1.6724 -3.0773 -1.5600
H 3.2707 1.1631 -1.2775
C -0.4357 1.3457 0.5406
H -2.3832 -2.0073 0.6364
C 2.3190 1.3784 -0.7580
SMILES: O=Cc1cccc2ccc(S)cc12

25
C11H12O2
H 4.3771 -0.9735 -0.2009
C 0.3027 -0.0266 1.0323
H -1.9988 0.7550 -1.3857
H -5.1010 2.1846 -0.2923
C 1.6488 -0.7764 -0.5917
H 2.9487 -0.5513 -2.2330
O 0.4969 -0.3292 -1.2024
H 2.3557 -0.8884 1.4533
C -2.2436 1.0683 0.7550
O -3.4888 1.6197 0.7571
H 0.0458 0.2955 3.1579
H -4.2713 0.7610 -0.9599
H -2.2220 1.2646 2.8811
C 3.9242 -1.7913 -0.7596
H 3.6782 -2.5860 -0.0568
C -1.6533 0.9315 2.0251
C 2.6846 -1.3211 -1.5047
C -1.5795 0.6636 -0.3969
H -3.5696 2.3844 -1.1704
C -4.1330 1.7386 -0.4942
H 4.6658 -2.1748 -1.4569
C -0.3136 0.1243 -0.2058
H 2.2501 -2.1447 -2.0754
C -0.3910 0.3908 2.1739
C 1.5869 -0.6187 0.7508
SMILES: CCc1cc2ccc(OC)cc2o1

21
C5H11NO3Si
H -0.3018 0.6279 -2.3678
H -2.2031 -1.8945 1.7943
C 0.2879 1.1211 -0.2420
Si 1.8710 2.1669 -0.1698
C -0.2223 -1.6267 1.0745
N 0.5434 -0.1996 -0.8248
C -0.4054 -1.2031 -0.3777
H -1.4238 -0.8367 -0.5266
H 1.4744 -0.5125 -0.5786
C -1.3013 -2.4933 1.6593
H 2.2505 2.5544 -1.5408
O -1.3201 2.8464 -0.6686
H -0.0985 1.0757 0.7811
O -0.8918 1.4036 -2.3143
H -0.9826 -2.8894 2.6179
C -0.7327 1.8795 -1.0718
H 1.6363 3.3553 0.6606
H 2.9276 1.3155 0.4104
O 0.7558 -1.2809 1.6979
H -1.5531 -3.3063 0.9787
H -0.3103 -2.1031 -0.9917
SMILES: CC(=O)CN[C@@H]([SiH3])C(=O)O

22
C7H9N4OP
N -2.2063 -0.3104 -1.5932
H -1.3409 -1.1807 2.0595
H 1.5932 -3.2426 0.1988
C -1.0457 0.0369 0.3595
H 3.0667 -0.7292 0.5830
O -0.6120 2.8881 -1.6505
C 2.0806 -0.2735 0.6706
H -0.0796 -3.3743 0.7416
N 0.9067 4.2494 -0.2732
H 1.6961 -0.0834 -0.3317
P 1.0233 -1.4113 1.6479
H -0.4780 0.3408 2.3703
H 0.3303 -2.2620 -0.5720
N -1.8195 -0.7468 -0.3919
C -0.5996 -0.4848 1.6712
C -1.8172 0.8821 -2.0068
C 0.6752 -2.6815 0.3728
N -0.6075 1.2641 -0.0069
C 0.1904 3.5758 -0.8837
H 2.1913 0.6767 1.1910
C -1.0038 1.6516 -1.1763
H -2.1436 1.2150 -2.9798
SMILES: CP(C)Cc1nncc(OC#N)n1

44
C18H20N2O3S
C 0.9699 1.6417 -1.2913
C 0.8552 -0.7855 1.2857
O 0.9078 -1.0708 2.4632
C 1.9294 5.1363 -0.9836
C -2.7753 -0.5522 0.0545
H 2.4385 5.9717 -0.5383
C -3.1451 -2.0347 0.2034
C 2.4577 1.9634 0.6086
C -0.3517 -1.1264 0.4376
C 1.1165 5.1667 -2.0809
H 0.0999 -3.2258 0.2644
H 3.9710 0.5947 1.4557
H -0.1092 -0.9369 -0.6119
H -6.2129 -1.9930 -0.6533
O -4.4107 -2.9338 -1.6508
H -2.6033 -0.3394 -1.0055
C 2.0128 -0.0928 0.5961
S 2.8698 -1.3443 -0.3929
H -1.2533 0.8247 0.7155
H 4.0031 -3.2313 0.4375
H -0.8894 -2.8016 1.6561
H 2.5752 0.8656 2.5386
C 1.6678 1.1466 -0.2126
C -1.5199 -0.2252 0.8526
C 3.4446 -2.4349 0.9237
H -1.7067 -0.3760 1.9189
H 2.6127 -2.8613 1.4795
H 0.0451 3.6589 -3.1126
C -0.7300 -2.5983 0.5948
H -3.6056 0.0727 0.3821
H 4.1020 -1.8974 1.6032
C -1.9829 -2.9298 -0.2062
C -4.3759 -2.3256 -0.6129
C 1.1535 3.0228 -1.4265
C 2.9086 0.8268 1.5036
H -1.7937 -2.7925 -1.2730
O -5.4830 -1.7854 -0.0565
N 2.6562 3.2577 0.5096
C 1.9760 3.7806 -0.5396
N 0.6464 3.9012 -2.3493
H -3.4015 -2.2118 1.2518
H 0.3568 1.0568 -1.9642
H 0.8278 5.9951 -2.7032
H -2.2540 -3.9771 -0.0718
SMILES: CS[C@@]1(C(=O)[C@H]2CC[C@H](C(=O)O)CC2)Cc2nc3cc[nH]c3cc21

18
C6H4N6O2
H 0.5879 1.5189 -3.4759
N 0.5233 2.2245 -0.2988
C -0.3796 -0.5108 3.4625
C 0.4715 1.3071 -2.4240
C -0.2455 -0.2794 1.9982
O -0.6771 -0.8690 -3.8812
H -0.1051 0.3863 4.0060
N 0.6474 2.3643 -1.5837
N -0.5187 -1.3981 1.2164
C 0.2053 0.9961 0.2029
O 0.7130 -2.0484 -2.6842
C 0.1740 0.0536 -1.9721
C 0.0100 -0.1334 -0.5950
H -1.4061 -0.7880 3.6973
H 0.2557 -1.3424 3.7619
N 0.0528 -1.0537 -2.9198
N 0.0809 0.9030 1.5478
N -0.3897 -1.3308 -0.0584
SMILES: Cc1nnc2c([N+](=O)[O-])cnnc2n1